Tautomeric equilibria (calculated, gas phase, 298.15 K, ±0.02 eV)

tautomer A,tautomer B,ΔH (A to B) (eV),ΔG (A to B) (eV)
O=[N+]([O-])CC=Cc1cccc(-c2ccccc2)c1,[O-][N+](O)=CC=Cc1cccc(-c2ccccc2)c1,0.225,0.237
C#CC(COC(C)=O)C(=O)NCCl,C#CC(COC(C)=O)C(O)=NCCl,0.635,0.649
C#CC(COC(C)=O)C(=O)NCCl,C#CC(COC(=C)O)=C(O)NCCl,1.734,1.739
C#CC(COC(C)=O)C(=O)NCCl,C#CC(COC(=C)O)C(=O)NCCl,1.103,1.146
C#CC(COC(C)=O)C(=O)NCCl,C#CC(COC(C)=O)=C(O)NCCl,0.334,0.361
C#Cc1nc(CN)c[nH]1,C#Cc1ncc(CN)[nH]1,-0.020,-0.011
Cc1ccc(O)c(B(O)O)c1,CC1=CC(B(O)O)C(=O)C=C1,0.858,0.869